## Computed geometry and vibrations (gas phase, Å, at the energy minimum)

### COc1ncc(NC(=O)Nc2nnoc2CO)nn1, C8H9N7O4

28
COc1ncc(NC(=O)Nc2nnoc2CO)nn1
C -3.014 -0.908 0.290
N -0.694 -1.083 0.749
H 1.485 3.712 -0.648
C -1.672 -0.486 0.107
O -0.235 2.005 -2.018
N -1.412 0.565 -0.755
C 2.745 2.175 -1.348
N -0.979 -2.100 1.582
H -3.828 -0.423 -0.236
O -2.565 -3.446 2.530
H -2.197 0.982 -1.225
C -2.240 -2.451 1.716
H 3.066 4.256 -1.229
C 2.240 3.577 -1.427
C 2.188 0.983 -1.012
N 4.232 0.543 -1.527
H -0.958 -3.353 3.845
N -3.304 -1.890 1.093
C -1.482 -4.075 3.224
N 0.910 0.633 -0.589
C -0.208 1.122 -1.178
H -1.948 -4.841 3.833
O 1.734 3.893 -2.701
H 0.796 -0.154 0.047
H -0.782 -4.515 2.519
O 4.016 1.926 -1.690
H 0.953 3.336 -2.811
N 3.153 0.017 -1.142

Vibrational wavenumbers, cm⁻¹: 20, 35, 62, 68, 98, 123, 131, 151, 158, 166, 202, 218, 270, 294, 317, 376, 387, 426, 429, 455, 516, 531, 571, 601, 611, 626, 660, 678, 701, 713, 742, 765, 792, 810, 836, 866, 895, 956, 961, 1014, 1040, 1059, 1084, 1087, 1160, 1187, 1190, 1196, 1214, 1287, 1306, 1322, 1332, 1378, 1406, 1411, 1424, 1442, 1459, 1498, 1499, 1500, 1507, 1528, 1590, 1622, 1645, 1690, 1767, 3039, 3063, 3123, 3146, 3157, 3183, 3408, 3632, 3751
Zero-point energy: 126.6 kcal/mol
Entropy at 298.15 K (vibrations below 60 cm^-1 counted as 60): 548.9 J/(mol K)
Rotational constants (GHz): 0.867, 0.169, 0.145

### COC(=O)C[P@](C)[C@H]1CCC[C@@H]1/C=N\O, C10H18NO3P

33
COC(=O)C[P@](C)[C@H]1CCC[C@@H]1/C=N\O
H 1.323 2.891 0.987
H -2.580 1.936 -1.423
O 2.499 -0.668 1.025
H 2.087 0.194 -2.027
H -2.946 -0.253 1.889
H -1.407 -1.939 1.679
C 1.870 -0.268 -1.073
C -0.751 2.418 -0.474
C 0.866 -2.565 -0.723
H 1.806 -2.703 -0.192
C -0.311 -0.625 0.281
H 0.345 -1.922 1.877
H 0.042 -0.924 -1.847
H -0.090 -3.998 0.630
C -0.291 -3.042 0.148
H 0.140 0.185 0.854
H -2.046 1.275 1.714
C -2.707 0.568 1.215
H 3.280 -0.455 1.539
H 0.934 -3.084 -1.678
P -1.986 -0.118 -0.326
H 1.286 4.153 -0.257
O -1.128 3.161 0.399
N 2.799 -0.073 -0.219
C -0.460 -1.896 1.141
H -1.155 1.212 -2.189
H -3.638 1.079 0.969
C 0.600 -1.052 -0.915
H -1.197 -3.148 -0.452
C 1.453 3.095 -0.073
H 2.441 2.791 -0.399
C -1.615 1.466 -1.236
O 0.537 2.309 -0.844

Vibrational wavenumbers, cm⁻¹: 30, 42, 70, 78, 117, 123, 131, 141, 151, 183, 199, 211, 234, 236, 290, 305, 314, 347, 403, 415, 424, 532, 580, 585, 622, 695, 712, 724, 794, 801, 816, 848, 867, 879, 893, 900, 911, 932, 933, 948, 961, 1033, 1048, 1050, 1076, 1097, 1145, 1151, 1185, 1193, 1212, 1227, 1230, 1261, 1279, 1304, 1317, 1329, 1337, 1346, 1352, 1358, 1372, 1396, 1452, 1468, 1472, 1481, 1492, 1493, 1495, 1506, 1512, 1709, 1780, 3026, 3039, 3046, 3054, 3062, 3068, 3075, 3076, 3098, 3107, 3122, 3127, 3135, 3138, 3144, 3174, 3180, 3840
Zero-point energy: 174.5 kcal/mol
Entropy at 298.15 K (vibrations below 60 cm^-1 counted as 60): 544.9 J/(mol K)
Rotational constants (GHz): 0.674, 0.510, 0.350

### COC(=O)C[P@](C)[C@@H]1CCC[C@H]1/C=N/O, C10H18NO3P

33
COC(=O)C[P@](C)[C@@H]1CCC[C@H]1/C=N/O
C -1.393 -1.503 -3.792
O 4.178 -0.534 -0.271
C -1.214 0.008 2.077
C -2.201 0.790 -1.050
H -2.079 0.664 1.968
H 1.501 1.712 -1.220
H -0.207 -0.800 0.324
C 2.270 -0.327 0.811
H -2.580 1.534 -1.747
C 1.005 -0.112 2.977
H -1.591 -1.014 2.128
H 0.681 0.289 -1.876
H 1.405 1.444 1.546
H 1.780 0.279 3.634
H 2.219 -1.407 0.680
H -2.207 -2.221 -3.734
H -0.797 -0.124 4.229
H -0.493 -1.954 -3.382
C -0.222 0.132 0.893
O -1.866 -1.583 -1.225
H 4.871 0.069 -0.551
O -1.728 -0.313 -3.071
H -2.938 0.620 -0.268
C 1.173 0.375 1.531
H -1.231 -1.186 -4.816
C -1.936 -0.500 -1.755
H -0.400 1.428 3.493
C -0.402 0.348 3.331
P -0.694 1.518 -0.227
H 0.227 1.912 -2.431
H 1.058 -1.204 3.002
C 0.545 1.327 -1.569
N 3.264 0.328 0.360

Vibrational wavenumbers, cm⁻¹: 13, 31, 42, 74, 78, 101, 133, 153, 158, 175, 194, 214, 238, 254, 281, 286, 305, 326, 394, 399, 424, 447, 483, 585, 589, 659, 694, 715, 728, 798, 810, 865, 882, 899, 919, 926, 934, 939, 946, 970, 984, 1050, 1054, 1086, 1095, 1130, 1134, 1155, 1185, 1209, 1214, 1225, 1241, 1261, 1282, 1293, 1307, 1308, 1330, 1332, 1346, 1350, 1364, 1447, 1453, 1464, 1475, 1480, 1493, 1495, 1496, 1508, 1513, 1702, 1773, 3027, 3030, 3037, 3043, 3048, 3056, 3064, 3079, 3090, 3101, 3105, 3112, 3117, 3135, 3142, 3145, 3179, 3844
Zero-point energy: 173.9 kcal/mol
Entropy at 298.15 K (vibrations below 60 cm^-1 counted as 60): 556.3 J/(mol K)
Rotational constants (GHz): 0.648, 0.369, 0.286

### CC(=O)CCC(=N)OC[C@H]1CO1, C8H13NO3

25
CC(=O)CCC(=N)OC[C@H]1CO1
H 1.464 -0.862 2.104
H 3.622 -0.438 -0.731
H 1.902 0.845 2.061
O -1.328 -0.211 2.247
C 1.342 -0.011 -1.821
N 2.987 -0.280 0.044
C -2.325 -0.696 -0.962
C -1.252 1.208 2.019
H 1.200 1.032 -2.106
C -0.132 0.477 2.605
C 1.106 0.134 1.837
C -1.179 0.071 -1.551
H 0.029 0.556 3.675
C 0.019 -0.745 -2.009
H -1.208 1.496 0.978
H -2.532 -1.593 -1.546
H -1.888 1.799 2.664
H 0.026 -1.710 -1.503
H -3.209 -0.069 -0.903
O 0.795 0.171 0.451
H 2.117 -0.436 -2.455
H -2.034 -1.010 0.043
C 1.817 -0.061 -0.395
H -0.143 -0.944 -3.072
O -1.197 1.277 -1.674

Vibrational wavenumbers, cm⁻¹: 45, 57, 71, 84, 107, 138, 171, 187, 247, 250, 292, 348, 374, 455, 485, 562, 592, 600, 686, 769, 786, 847, 857, 870, 908, 962, 966, 987, 1010, 1036, 1063, 1086, 1109, 1128, 1144, 1172, 1189, 1192, 1222, 1244, 1271, 1298, 1358, 1377, 1388, 1407, 1440, 1457, 1471, 1472, 1477, 1489, 1506, 1539, 1708, 1775, 3035, 3039, 3054, 3063, 3094, 3101, 3111, 3120, 3123, 3133, 3158, 3226, 3528
Zero-point energy: 130.8 kcal/mol
Entropy at 298.15 K (vibrations below 60 cm^-1 counted as 60): 470.9 J/(mol K)
Rotational constants (GHz): 1.050, 0.901, 0.558